Bonds broken and formed, calculated (isolated molecules, 298.15 K, bond dissociation enthalpies in kJ/mol, machine-learned potential, ±3 kJ/mol)

CC1CN(C(=O)NC(N)=O)C(F)C(C(=O)O)CN1C=O + hydrogen peroxide, OO -> NC(=O)NO + CC1CN(C(=O)O)C(F)C(C(=O)O)CN1C=O
Broken: N-C in CC1CN(C(=O)NC(N)=O)C(F)C(C(=O)O)CN1C=O 420.2, O-O in hydrogen peroxide, OO 209.5
Formed: N-O in NC(=O)NO 282.0, C-O in CC1CN(C(=O)O)C(F)C(C(=O)O)CN1C=O 454.5
ΔH = 629.7 - 736.5 = -106.8 kJ/mol